# Geometry and vibrations (calculated, isolated molecules, Å, at the energy minimum)

## C=C[C@@H]1C[C@@H]2S[C@H]2CC[C@@]1(C(=O)O)[C@H](Oc1cnns1)SCO, C14H18N2O4S3

41
C=C[C@@H]1C[C@@H]2S[C@H]2CC[C@@]1(C(=O)O)[C@H](Oc1cnns1)SCO
H 2.7569 0.3620 -2.4182
O 1.8133 -1.8172 1.2099
S -1.4594 -0.8716 2.1519
H 1.6175 2.6241 2.3018
H -2.3491 1.3295 1.7091
C 2.5793 1.9255 -0.9197
C 1.5209 -0.5316 1.5071
N -3.8199 -2.6985 -1.5049
O -3.9096 0.0996 1.4871
H 1.1844 3.5779 0.8806
C 2.7093 2.1179 0.5317
C -0.6921 -0.6900 0.4979
C 0.3209 1.5911 0.8765
H -4.2488 -0.7282 1.8369
H 0.2750 -2.7596 -3.0337
H -0.3171 1.5247 1.7564
H -0.2818 2.0109 0.0709
H 1.7766 2.5017 -1.3702
C -2.7998 -2.2275 -0.7342
C 1.0630 -1.4407 -1.5906
H 1.7047 -2.1936 -1.1515
O -1.5770 -0.0979 -0.4383
H 3.2016 1.2987 1.0356
C 1.4686 2.5838 1.2262
H -0.4654 -1.7093 0.1893
S -3.5657 -0.3275 -2.1656
C 0.2849 -1.7595 -2.6245
C 0.6364 0.1259 0.4541
H -2.3314 -2.8808 -0.0188
H 2.3293 -2.1508 1.9563
C 1.1652 -0.0435 -1.0371
H -2.9020 0.6022 3.2330
H -0.3648 -1.0281 -3.0895
C -2.7316 0.4253 2.1691
H 3.3513 -0.0700 -0.8134
S 3.9393 3.0232 -0.4498
C -2.5080 -0.9088 -0.9697
N -4.3318 -1.8393 -2.3081
C 2.5846 0.4932 -1.3498
O 1.9013 -0.0144 2.5218
H 0.4711 0.5712 -1.6158

Vibrational wavenumbers, cm⁻¹: 31, 40, 48, 58, 64, 79, 94, 107, 116, 132, 142, 151, 164, 180, 194, 204, 222, 256, 266, 281, 296, 306, 316, 344, 356, 382, 399, 401, 425, 478, 501, 516, 550, 556, 576, 616, 639, 642, 674, 689, 694, 711, 727, 743, 765, 788, 812, 813, 839, 876, 882, 913, 920, 953, 969, 986, 1023, 1026, 1033, 1043, 1057, 1077, 1088, 1089, 1122, 1131, 1132, 1144, 1156, 1189, 1204, 1225, 1233, 1234, 1245, 1286, 1297, 1304, 1317, 1325, 1336, 1339, 1342, 1346, 1348, 1358, 1378, 1383, 1400, 1406, 1455, 1462, 1482, 1486, 1501, 1503, 1534, 1683, 1811, 3041, 3045, 3047, 3057, 3068, 3094, 3096, 3110, 3118, 3132, 3138, 3160, 3181, 3183, 3233, 3257, 3753, 3823
Zero-point energy: 831.1 kJ/mol
Entropy at 298.15 K (vibrations below 60 cm^-1 counted as 60): 667.1 J/(mol K)
Rotational constants (GHz): 0.361, 0.146, 0.131

## COC(=O)/C(O)=C\C(=O)CN(C)C, C8H13NO4

26
COC(=O)/C(O)=C\C(=O)CN(C)C
H -0.3734 -0.1913 4.2650
H -1.4647 -1.3152 -3.5607
H -2.3561 -0.3835 -1.4285
H 0.9062 -1.9238 -1.9796
C 0.7122 -1.1276 -0.0324
O 0.5603 -1.8784 0.9082
C 0.1145 -1.4521 -1.3899
C -0.6555 -0.5746 -3.4716
N -0.3388 -0.2681 -2.0885
O 2.6512 1.8910 1.0097
H -0.6765 -2.2000 -1.2354
C -0.9538 0.3484 3.5223
H 2.1388 0.2979 -0.8789
H 2.6554 2.2983 1.8878
H -1.2510 0.5304 -0.3810
C 1.5624 0.0827 0.0115
H -0.9672 0.3350 -3.9820
H -1.7832 1.2284 -1.9133
C -1.4956 0.3029 -1.4181
H -1.8815 -0.1685 3.3103
C 1.7218 0.9130 1.0518
H -1.1404 1.3605 3.8697
H 0.2277 -0.9670 -3.9728
C 0.9440 0.9482 2.3295
O 1.3861 1.5386 3.2910
O -0.2430 0.3749 2.2760

Vibrational wavenumbers, cm⁻¹: 28, 38, 51, 87, 107, 113, 141, 187, 206, 226, 259, 265, 320, 336, 372, 381, 394, 414, 471, 531, 566, 597, 648, 678, 805, 844, 862, 892, 928, 990, 1026, 1073, 1078, 1123, 1137, 1184, 1195, 1206, 1215, 1255, 1283, 1299, 1318, 1351, 1380, 1446, 1449, 1466, 1484, 1488, 1493, 1498, 1504, 1505, 1508, 1519, 1707, 1750, 1760, 2946, 2950, 2969, 3050, 3071, 3078, 3079, 3124, 3127, 3157, 3186, 3190, 3712
Zero-point energy: 556.7 kJ/mol
Entropy at 298.15 K (vibrations below 60 cm^-1 counted as 60): 503.6 J/(mol K)
Rotational constants (GHz): 1.272, 0.469, 0.421

## CC(=O)OC[C@@H](C)O[N+](=O)[O-], C5H9NO5

20
CC(=O)OC[C@@H](C)O[N+](=O)[O-]
H 1.2059 1.5778 0.2477
O -1.7250 0.0559 0.8221
C 1.3099 -0.4397 -1.2643
O 0.2781 0.4353 -1.2101
O -2.9935 -1.3666 -0.2024
H 0.2174 -0.4650 1.3266
C -0.3628 0.4337 1.1431
H 2.1260 -1.8852 -2.5830
H -0.9083 0.7235 3.2003
N -1.8720 -1.1813 0.1729
H 0.5309 1.6097 2.6848
C 1.2363 -1.2715 -2.5048
H -0.4395 2.0524 -0.2578
H -1.0759 2.1717 2.1995
O -0.9107 -1.9041 0.0869
C 0.2138 1.2169 -0.0173
O 2.1487 -0.5163 -0.4056
C -0.4654 1.2894 2.3853
H 1.1332 -0.6315 -3.3776
H 0.3530 -1.9053 -2.4464

Vibrational wavenumbers, cm⁻¹: 45, 63, 79, 90, 106, 116, 204, 228, 266, 296, 325, 409, 459, 522, 563, 608, 679, 710, 768, 847, 871, 906, 949, 967, 1011, 1074, 1097, 1107, 1173, 1186, 1266, 1312, 1323, 1345, 1391, 1409, 1421, 1435, 1479, 1481, 1488, 1499, 1509, 1701, 1807, 3054, 3066, 3079, 3130, 3137, 3143, 3148, 3154, 3184
Zero-point energy: 404.9 kJ/mol
Entropy at 298.15 K (vibrations below 60 cm^-1 counted as 60): 452.2 J/(mol K)
Rotational constants (GHz): 1.419, 0.967, 0.677

## CBCC(C)(C)C, C6H15B

22
CBCC(C)(C)C
C 0.0518 2.2393 0.3308
H 1.5504 0.1852 -0.5452
H 0.4826 -3.0556 -2.3271
H -0.4266 -2.1803 0.0219
H -0.1177 -0.7855 1.9825
H -2.0703 -0.4814 0.3586
H 1.7873 -3.1227 -1.1872
C -0.2853 0.7553 0.4589
C -1.7897 0.5689 0.2758
B 0.3233 -1.5870 -0.6995
H 0.2047 0.3494 -1.6112
H 1.1216 2.4065 0.4669
C 0.1248 0.2690 1.8473
H -0.3932 0.8356 2.6227
C 0.4746 -0.0337 -0.6146
H 1.7716 -1.8361 -2.4033
H -0.4806 2.8285 1.0793
H -2.1077 0.9303 -0.7038
C 1.1457 -2.4222 -1.7319
H -0.2246 2.6154 -0.6556
H -2.3412 1.1261 1.0347
H 1.1984 0.3947 2.0000

Vibrational wavenumbers, cm⁻¹: 21, 86, 144, 155, 233, 280, 285, 296, 315, 334, 382, 411, 482, 523, 675, 730, 790, 944, 949, 950, 958, 960, 992, 1017, 1054, 1062, 1149, 1154, 1251, 1288, 1308, 1323, 1359, 1396, 1400, 1408, 1430, 1465, 1473, 1487, 1491, 1494, 1512, 1513, 1524, 2577, 2962, 2996, 3012, 3019, 3021, 3026, 3073, 3093, 3094, 3098, 3100, 3104, 3108, 3115
Zero-point energy: 519.5 kJ/mol
Entropy at 298.15 K (vibrations below 60 cm^-1 counted as 60): 400.4 J/(mol K)
Rotational constants (GHz): 4.200, 1.361, 1.344

## CN[C@@H](O)N(N)[C@@H]1C[C@@H](/C=N/O)CS[C@@H]1C(C)C, C11H24N4O2S

42
CN[C@@H](O)N(N)[C@@H]1C[C@@H](/C=N/O)CS[C@@H]1C(C)C
H -3.3928 -4.7506 -1.1749
H 2.4699 -0.2414 2.6684
C 2.4378 0.7630 2.2404
N 0.9566 1.9188 -0.7375
N -2.6560 -3.0833 -0.7844
H -0.6084 0.6698 -3.3714
C -2.5713 -0.0540 0.8288
H -0.2602 -1.9729 -0.8885
S -1.5511 1.3391 1.3523
C 1.0205 1.3243 2.3099
H 1.3793 -0.8010 0.5279
H 1.0139 2.3153 1.8501
C -1.9747 -0.8050 -0.3634
H -1.8590 -0.0849 -1.1785
H 0.6519 0.5291 4.2857
N 0.5950 0.5564 -0.9070
H -3.9434 -1.5330 -1.1369
H 0.3557 0.8569 -4.8502
C 1.5174 -0.0298 -1.8554
H -0.4058 1.8780 3.8609
O 2.8301 0.0396 -1.3129
H -2.7021 -0.7354 1.6726
H -0.2267 -0.3901 2.2784
C 0.0044 0.4235 1.5806
H 3.1105 1.3915 2.8237
H 0.2194 -0.7233 -4.0864
C 0.4349 -0.2962 0.2946
C -2.9539 -1.8465 -0.8064
H 1.5893 1.6059 -2.9530
O -3.7386 -3.8576 -1.2331
H -3.5467 0.3646 0.5795
H -0.6776 -2.0745 0.7989
H 0.1551 2.3915 -0.3436
H 3.4211 0.0283 -2.0704
H 2.8255 0.6997 1.2242
C -0.6005 -1.3795 -0.0409
C 0.6073 1.4908 3.7705
H 1.7481 2.0150 -0.1116
N 1.5167 0.6103 -3.1371
H 1.2267 -1.0735 -1.9924
C 0.2977 0.3461 -3.8923
H 1.2842 2.1751 4.2812

Vibrational wavenumbers, cm⁻¹: 34, 40, 66, 80, 92, 100, 121, 134, 150, 171, 183, 201, 219, 228, 234, 258, 271, 296, 308, 332, 344, 350, 363, 384, 397, 410, 418, 438, 456, 468, 502, 549, 573, 618, 693, 730, 762, 790, 822, 836, 856, 867, 903, 936, 939, 962, 969, 969, 980, 995, 1012, 1019, 1058, 1061, 1070, 1112, 1136, 1146, 1151, 1157, 1171, 1184, 1200, 1210, 1227, 1255, 1266, 1276, 1289, 1293, 1311, 1321, 1336, 1357, 1358, 1362, 1368, 1386, 1395, 1407, 1414, 1426, 1429, 1439, 1458, 1467, 1492, 1498, 1498, 1501, 1514, 1516, 1524, 1536, 1662, 1700, 2998, 3007, 3010, 3026, 3029, 3031, 3040, 3042, 3048, 3058, 3086, 3097, 3098, 3102, 3103, 3106, 3118, 3126, 3129, 3470, 3500, 3580, 3824, 3845
Zero-point energy: 964.4 kJ/mol
Entropy at 298.15 K (vibrations below 60 cm^-1 counted as 60): 607.0 J/(mol K)
Rotational constants (GHz): 0.402, 0.300, 0.207